## Tautomeric equilibria (computed, isolated molecules, 298.15 K, ±1.7 kJ/mol)

tautomer A: tautomer B, ΔH (A to B) (kJ/mol), ΔG (A to B) (kJ/mol)
OCc1cccc(O)n1: O=c1cccc(CO)[nH]1, 7, 6